## Bonds broken and formed, computed (gas phase, 298.15 K, bond dissociation enthalpies in kJ/mol, ±2 kJ/mol)

CCc1cc2cccc(O)c2[nH]1 + CCl → CCCc1cc2cccc(O)c2[nH]1 + Cl; broken C-H in CCc1cc2cccc(O)c2[nH]1 423.8, C-Cl in CCl 349.7; formed C-C in CCCc1cc2cccc(O)c2[nH]1 374.5, H-Cl in Cl 431.1; ΔH 773.5 - 805.6 = -32.1 kJ/mol